## Calculated conformers of CN(C)[C@H]1CCC=C[C@@H]1C(=O)O (isolated molecules, atoms numbered as in the SMILES, hydrogens last, ±0.4 kJ/mol)

| conformer | shape | relative energy (kJ/mol) |
| --- | --- | --- |
| 1 | C1-N2-C4-C5 79°; C8-C9-C10-O11 19°; C9-C10-O12-H27 4°; hydrogen bond O12-H···N2 1.71 Å | 0.00 |
| 2 | C1-N2-C4-C5 81°; C8-C9-C10-O11 -87°; C9-C10-O12-H27 -178° | 12.92 |
| 3 | C1-N2-C4-C5 175°; C8-C9-C10-O11 -118°; C9-C10-O12-H27 -179° | 19.49 |
| 4 | C1-N2-C4-C5 -70°; C8-C9-C10-O11 110°; C9-C10-O12-H27 178° | 19.56 |
| 5 | C1-N2-C4-C5 59°; C8-C9-C10-O11 -94°; C9-C10-O12-H27 -176° | 19.70 |